Computed geometry (isolated molecules, Å, at the energy minimum):

31
C13H15FOS
H 2.3741 2.1800 -3.2991
F -4.1167 -0.3276 -0.2257
H -2.4342 -2.1044 -1.0377
H 1.4284 0.2414 2.1000
O 0.8205 2.7042 -2.1362
H -0.7060 1.0836 2.3190
H 2.1447 -0.3906 -2.6055
C -2.0401 -1.4223 -0.2990
H -1.0800 2.2678 -2.8330
C -2.3977 0.4839 1.1511
C -2.8502 -0.4226 0.2133
C 1.8928 0.5145 -0.7293
H 0.8384 -3.4637 3.7011
H 0.8589 1.3852 -3.7196
C -1.0796 0.3781 1.5881
C -0.2350 -0.6145 1.0986
H -0.0724 -2.2693 -0.2535
H -0.4829 -2.6369 2.7053
H 2.4922 -1.9080 2.8726
C 0.5544 -2.6882 3.0050
H -0.9609 3.1986 -1.3241
H -0.6336 1.4524 -1.3160
C 1.4843 1.7089 -2.8783
C 1.8723 0.5071 -2.0618
C -0.7294 -1.5108 0.1495
C 1.1841 -0.6970 1.5943
C -0.5340 2.3764 -1.8913
H -3.0597 1.2525 1.5211
H 1.6083 1.4085 -0.1858
S 2.3982 -0.8598 0.2299
C 1.4608 -1.8271 2.5472

Structure: C=C[C@@H](S/C=C/COC)c1ccc(F)cc1

31
C13H15FOS
H 4.1916 0.7353 -0.8910
H 2.0247 1.0909 -1.9590
C 2.1180 0.4313 -1.1040
C 0.6191 1.6316 1.3821
F -1.7669 -2.9934 -4.7533
H -0.5490 0.0657 3.9938
C 3.3022 0.2459 -0.5218
H -1.8288 0.1399 5.2254
H -1.6933 3.3035 2.7623
H -1.9605 1.7059 2.0480
S -0.3177 1.0229 0.0326
C -1.1439 -2.3285 -3.7671
C -0.3622 -0.2740 -2.8476
C 0.1399 -0.9567 -1.7385
C -1.3771 2.2609 2.7924
C -0.0192 -2.3382 -1.6683
C -1.0084 -0.9556 -3.8704
C -0.6614 -3.0380 -2.6839
H -2.2507 -0.0992 3.5135
H 0.3633 -2.8768 -0.8117
H -1.4050 -0.4409 -4.7325
H 3.4098 -0.4077 0.3342
H -0.2579 0.8010 -2.9100
H 1.6932 1.6149 1.2402
H 0.7554 2.5465 3.2468
H 1.0841 -0.9188 0.1720
H -0.7902 -4.1091 -2.6422
C 0.0847 2.1535 2.4915
C -1.5671 0.4028 4.2049
O -1.6839 1.8057 4.0964
C 0.8573 -0.2214 -0.6346

Structure: C=C[C@@H](S/C=C\COC)c1ccc(F)cc1

33
C9H15BN4O4
H -3.2321 -2.5146 -1.3169
H -3.1526 0.0906 2.4120
H 2.9347 2.5278 -0.5553
N 3.4196 2.1056 -1.3224
H -2.0220 0.8257 1.2545
H 1.8351 1.7615 1.2152
H 4.1631 2.6153 -1.7644
H -1.5568 -1.5857 1.6375
C -2.3553 -1.2720 0.9689
C -0.4425 -0.6320 -2.1979
H -3.1729 -1.9843 1.0767
N -2.8973 -1.5637 -1.3985
C 1.2405 0.2842 -0.2023
O 3.3267 0.7753 -3.1324
B 1.9233 -0.0734 2.3385
O 2.9169 0.0952 3.2592
C 1.6131 0.4593 -1.5352
H -3.6678 -0.9311 -1.2123
H -4.1406 1.3670 0.6304
C 2.0860 0.7195 0.9713
C -0.7575 -0.7474 -0.8312
C 0.7500 -0.0417 -2.5236
C -2.8355 0.1077 1.3661
N 0.0722 -0.3121 0.1217
H 3.1394 0.7306 0.6994
O 0.8497 -0.8467 2.6203
N -1.9134 -1.3584 -0.4130
O -3.9265 0.4412 0.5101
H 2.7280 -0.3887 4.0658
H 0.2909 -0.8160 1.8144
H -1.1248 -1.0051 -2.9411
C 2.8541 1.1097 -2.0594
H 1.0544 0.0567 -3.5559

Structure: NC(=O)c1ccc(N(N)CCO)nc1CB(O)O